**Enthalpies of isomers, computed (isolated molecules, 298.15 K)**

C9H9N3O4 (±3 kJ/mol):

| isomer | enthalpy above the lowest of these (kJ/mol) |
| --- | --- |
| O=C(Nc1ccc([N+](=O)[O-])cc1)N[C@@H]1CO1 | 165.2 |
| NC(=O)CNC(=O)c1cccc([N+](=O)[O-])c1 | 13.1 |
| NCC(=O)O/N=C/c1ccc([N+](=O)[O-])cc1 | 258.6 |
| NC(=O)c1cccc(C(=O)NC[N+](=O)[O-])c1 | 8.6 |
| NC(=O)[C@@H](NC(=O)c1ccccc1)[N+](=O)[O-] | 8.5 |
| NC(=O)CC(=O)Nc1cccc([N+](=O)[O-])c1 | 0.0 |
| NC(=O)[C@@H](Cc1ccc([N+](=O)[O-])cc1)N=O | 275.8 |
| N/C=N\OC(=O)Cc1ccc([N+](=O)[O-])cc1 | 216.9 |

C15H28O3S (±1.2 kJ/mol):

| isomer | enthalpy above the lowest of these (kJ/mol) |
| --- | --- |
| CO[C@@H]1[C@H](CCO)CCC[C@@H]1OCC1CCSCC1 | 0.0 |
| CO[C@@H]1[C@@H](CCO)CCC[C@@H]1OCC1CCSCC1 | 4.8 |
| CO[C@@H]1[C@@H](CCO)CCC[C@H]1OCC1CCSCC1 | 0.8 |
| CO[C@@H]1[C@H](CCO)CCC[C@H]1OCC1CCSCC1 | 8.7 |

C10H22N2O (±1 kJ/mol):

| isomer | enthalpy above the lowest of these (kJ/mol) |
| --- | --- |
| CO/C(CC(C)(C)C)=N/CN(C)C | 0.0 |
| CO/C(CC(C)(C)C)=N\CN(C)C | 20.2 |

C10H9NO4 (±3 kJ/mol):

| isomer | enthalpy above the lowest of these (kJ/mol) |
| --- | --- |
| O=CCNC(=O)c1cccc(C(=O)O)c1 | 0.0 |
| O=C[C@@H](NC(=O)c1ccccc1)C(=O)O | 9.1 |
| O=C(/C=C/[N+](=O)[O-])OCc1ccccc1 | 384.4 |
| O=C(O)[C@@H]1C[C@H]1c1ccc([N+](=O)[O-])cc1 | 338.2 |
| CC(=O)O/C=C\c1ccc([N+](=O)[O-])cc1 | 348.4 |
| C=CCOC(=O)c1cccc([N+](=O)[O-])c1 | 371.6 |